## Calculated isomers (isolated molecules, 298.15 K)

### C6H11NO2 (±0.8 kJ/mol)

isomer	enthalpy above the lowest of these (kJ/mol)
NCC/C(O)=C\[C@H]1CO1	10.4
NCC/C(O)=C/[C@H]1CO1	0.0

### C12H13N3S (±1.1 kJ/mol)

isomer	enthalpy above the lowest of these (kJ/mol)
N[C@H]1C[N@@]1CSc1ccc2cccnc2c1	6.7
N[C@H]1C[N@]1CSc1ccc2cccnc2c1	0.0

### C15H15NO2 (±3 kJ/mol)

isomer	enthalpy above the lowest of these (kJ/mol)
COc1cccc(C(=O)NCc2ccccc2)c1	51.0
O=C(NCc1ccccc1)c1cccc(CO)c1	28.0
COc1ccc([C@H](C(N)=O)c2ccccc2)cc1	38.0
O=C(NCO)c1cccc(Cc2ccccc2)c1	0.0
O=C(NCCO)c1cccc(-c2ccccc2)c1	7.3
CC(=O)N[C@H](Oc1ccccc1)c1ccccc1	28.9

### C10H15BN2O5 (±1.2 kJ/mol)

isomer	enthalpy above the lowest of these (kJ/mol)
CCO[C@H](C)Oc1ncccc1B(O)O/C=N/O	0.4
CCO[C@H](C)Oc1ncccc1B(O)O/C=N\O	0.0